**Acidities (calculated, gas phase, 298.15 K, machine-learned potential, ±0.6 kcal/mol)**

NC1CCCCC(C=CC#Cc2nnsn2)C1

ion formed: atom | deprotonation enthalpy (kcal/mol)
- [NH-]C1CCCCC(C=CC#Cc2nnsn2)C1: N | 384.5

OCCC1CCC2CCCCC2C1

- [O-]CCC1CCC2CCCCC2C1: O | 375.5

CCCSSCCN

- CCCSSCC[NH-]: N | 386.0